Electron affinities of radicals (calculated, isolated molecules, 298.15 K, ±0.5 kcal/mol)

radical: anion; electron affinity (kcal/mol)
[O]C(=O)C1C2C=CC=CC21: O=C([O-])C1C2C=CC=CC21; 82.3
O=C(O)[C]1C2C=CC=CC12: O=C(O)[C-]1C2C=CC=CC12; 45.7
O=C[C]1C2C=CC=CC12: O=C[C-]1C2C=CC=CC12; 46.4
[C]#CCC1C=CC=C1: [C-]#CCC1C=CC=C1; 69.3